## Vibrations of COc1ccc(C[C@H](C=O)N(C)C)cc1, C12H17NO2 (calculated, gas phase, harmonic)

Harmonic vibrations (cm^-1): 26, 43, 52, 89, 96, 104, 166, 176, 212, 245, 259, 262, 276, 287, 360, 371, 394, 424, 433, 449, 496, 532, 573, 646, 663, 728, 769, 815, 829, 842, 860, 875, 944, 961, 976, 1027, 1033, 1073, 1081, 1084, 1114, 1123, 1129, 1183, 1184, 1196, 1201, 1212, 1214, 1237, 1288, 1312, 1327, 1336, 1347, 1372, 1378, 1410, 1447, 1455, 1475, 1480, 1482, 1491, 1504, 1506, 1512, 1518, 1526, 1555, 1630, 1666, 1777, 2953, 2958, 2972, 3021, 3024, 3050, 3077, 3079, 3088, 3106, 3124, 3125, 3156, 3162, 3193, 3205, 3218
Zero-point energy: 171.0 kcal/mol
Entropy at 298.15 K (vibrations below 60 cm^-1 counted as 60): 520.7 J/(mol K)
Rotational constants (GHz): 1.449, 0.273, 0.244